Electron affinities of radicals (calculated, gas phase, 298.15 K, ±2 kJ/mol)

radical: anion | electron affinity (kJ/mol)
- O=C([CH]c1ccc(F)cc1)Oc1ccccc1: O=C([CH-]c1ccc(F)cc1)Oc1ccccc1 | 228
- CC(C)[CH]C(=O)OC(=O)COC(F)(F)F: CC(C)[CH-]C(=O)OC(=O)COC(F)(F)F | 262
- CC(C)CC(=O)OC(=O)[CH]OC(F)(F)F: CC(C)CC(=O)OC(=O)[CH-]OC(F)(F)F | 269
- O=C1C=C(Oc2ccccc2)C=C[N]1: O=c1cc(Oc2ccccc2)cc[n-]1 | 284
- CN(CN)C(=O)[CH]C(=O)O: CN(CN)C(=O)[CH-]C(=O)O | 287
- CN(CN)C(=O)CC([O])=O: CN(CN)C(=O)CC(=O)[O-] | 389